Calculated bonds broken and formed (isolated molecules, 298.15 K, bond dissociation enthalpies in kcal/mol, ±0.5 kcal/mol)

COC(=O)CSCCO + N (ammonia) -> NCCO (ethanolamine) + COC(=O)CS; broken C-S in COC(=O)CSCCO 77.9, N-H in N (ammonia) 107.2; formed C-N in NCCO (ethanolamine) 88.1, S-H in COC(=O)CS 87.7; ΔH 185.1 - 175.8 = 9.3 kcal/mol